Computed bonds broken and formed (isolated molecules, 298.15 K, bond dissociation enthalpies in kcal/mol, machine-learned potential, ±0.6 kcal/mol):

CC(=O)NCOC(=O)NCCc1ccccc1 + hydrogen bromide (Br) -> CC(=O)Br + NCOC(=O)NCCc1ccccc1
Broken: C-N in CC(=O)NCOC(=O)NCCc1ccccc1 99.3, Br-H in hydrogen bromide (Br) 87.2
Formed: C-Br in CC(=O)Br 69.3, N-H in NCOC(=O)NCCc1ccccc1 103.6
ΔH = 186.5 - 172.9 = 13.6 kcal/mol

CC(=O)OCNC(=O)OCC#N + hydrogen ([H][H]) -> CC(=O)OCN + N#CCOC=O
Broken: N-C in CC(=O)OCNC(=O)OCC#N 106.3, H-H in hydrogen ([H][H]) 104.1
Formed: N-H in CC(=O)OCN 103.4, C-H in N#CCOC=O 100.6
ΔH = 210.4 - 204.0 = 6.4 kcal/mol